**Conformers (computed, gas phase, atoms numbered as in the SMILES, hydrogens last, ±0.1 kcal/mol)**

**CO/C(CCc1ccccc1)=N\CB(O)O**

| conformer | shape | energy above the lowest (kcal/mol) |
| --- | --- | --- |
| 1 | C1-O2-C3-C4 2°; O2-C3-C4-C5 -168°; C3-C4-C5-C6 70°; C4-C5-C6-C7 -113°; C3-N12-C13-B14 89° | 0.00 |
| 2 | C1-O2-C3-C4 3°; O2-C3-C4-C5 -180°; C3-C4-C5-C6 180°; C4-C5-C6-C7 96°; C3-N12-C13-B14 179°; hydrogen bond O16-H···N12 2.10 Å | 0.33 |
| 3 | C1-O2-C3-C4 1°; O2-C3-C4-C5 -161°; C3-C4-C5-C6 74°; C4-C5-C6-C7 78°; C3-N12-C13-B14 -173°; hydrogen bond O15-H···N12 2.10 Å | 0.97 |

**CO/C(CCc1ccccc1)=N/CC#N**

| conformer | shape | energy above the lowest (kcal/mol) |
| --- | --- | --- |
| 1 | C1-O2-C3-C4 178°; O2-C3-C4-C5 -75°; C3-C4-C5-C6 -65°; C4-C5-C6-C7 90°; C3-N12-C13-C14 73° | 0.00 |
| 2 | C1-O2-C3-C4 178°; O2-C3-C4-C5 -71°; C3-C4-C5-C6 -175°; C4-C5-C6-C7 -84°; C3-N12-C13-C14 -66° | 0.67 |